Conformers, calculated (gas phase, atoms numbered as in the SMILES, hydrogens last, ±0.4 kJ/mol)

**O=C(Nc1cccc(Br)n1)C1CCCCC1**

conformer,shape,energy above the lowest (kJ/mol)
1,O1-C2-N3-C4 0°; C2-N3-C4-C5 1°; O1-C2-C11-C12 -55°; C2 on C11 equatorial,0.00
2,O1-C2-N3-C4 0°; C2-N3-C4-C5 -1°; O1-C2-C11-C12 119°; C2 on C11 equatorial,4.15
3,O1-C2-N3-C4 2°; C2-N3-C4-C5 -3°; O1-C2-C11-C12 67°,24.53
4,O1-C2-N3-C4 -3°; C2-N3-C4-C5 4°; O1-C2-C11-C12 107°,24.72
5,O1-C2-N3-C4 -3°; C2-N3-C4-C5 2°; O1-C2-C11-C12 82°,28.07

**O=C(Nc1cccc(C(F)(F)F)c1)[C@@H]1CS[C@@H]2[C@@H]3CSC[C@@H]3[C@H]21**

conformer,shape,energy above the lowest (kJ/mol)
1,O1-C2-N3-C4 0°; C2-N3-C4-C5 3°; C7-C8-C9-F10 -79°; O1-C2-C14-C15 -82°,0.00
2,O1-C2-N3-C4 2°; C2-N3-C4-C5 178°; C7-C8-C9-F10 -131°; O1-C2-C14-C15 -85°,0.52
3,O1-C2-N3-C4 1°; C2-N3-C4-C5 -4°; C7-C8-C9-F10 179°; O1-C2-C14-C15 54°,4.53
4,O1-C2-N3-C4 -2°; C2-N3-C4-C5 7°; C7-C8-C9-F10 90°; O1-C2-C14-C15 79°,5.24
5,O1-C2-N3-C4 3°; C2-N3-C4-C5 -8°; C7-C8-C9-F10 22°; O1-C2-C14-C15 12°,6.18

**O=C(Nc1cccc(C(F)(F)F)c1)[C@@H]1CS[C@@H]2[C@H]3CSC[C@@H]3[C@@H]21**

conformer,shape,energy above the lowest (kJ/mol)
1,O1-C2-N3-C4 7°; C2-N3-C4-C5 -10°; C7-C8-C9-F10 30°; O1-C2-C14-C15 10°,0.00
2,O1-C2-N3-C4 6°; C2-N3-C4-C5 -7°; C7-C8-C9-F10 -168°; O1-C2-C14-C15 9°,0.02
3,O1-C2-N3-C4 3°; C2-N3-C4-C5 -5°; C7-C8-C9-F10 7°; O1-C2-C14-C15 12°,0.26
4,O1-C2-N3-C4 6°; C2-N3-C4-C5 168°; C7-C8-C9-F10 83°; O1-C2-C14-C15 7°,1.72
5,O1-C2-N3-C4 1°; C2-N3-C4-C5 -7°; C7-C8-C9-F10 -86°; O1-C2-C14-C15 169°,7.50

**O=C(Nc1cccc(C(F)F)c1)c1cc2cnccc2cn1**

conformer,shape,energy above the lowest (kJ/mol)
1,O1-C2-N3-C4 1°; C2-N3-C4-C5 179°; C7-C8-C9-F10 -57°; O1-C2-C13-C14 0°; hydrogen bond N3-H···N22 2.11 Å,0.00
2,O1-C2-N3-C4 -1°; C2-N3-C4-C5 -180°; C7-C8-C9-F10 50°; O1-C2-C13-C14 0°; hydrogen bond N3-H···N22 2.10 Å,0.07
3,O1-C2-N3-C4 0°; C2-N3-C4-C5 2°; C7-C8-C9-F10 100°; O1-C2-C13-C14 0°; hydrogen bond N3-H···N22 2.10 Å,0.73
4,O1-C2-N3-C4 0°; C2-N3-C4-C5 -178°; C7-C8-C9-F10 -12°; O1-C2-C13-C14 -1°; hydrogen bond N3-H···N22 2.10 Å,2.11

**O=C(Nc1cccc([C@@H](O)c2ccn[nH]2)c1)Nc1cnco1**

conformer,shape,energy above the lowest (kJ/mol)
1,O1-C2-N3-C4 7°; C2-N3-C4-C5 132°; C7-C8-C9-O10 138°; C8-C9-O10-H28 162°; C8-C9-C11-C12 143°; hydrogen bond N15-H···O1 2.28 Å,0.00
2,O1-C2-N3-C4 0°; C2-N3-C4-C5 2°; C7-C8-C9-O10 107°; C8-C9-O10-H28 -51°; C8-C9-C11-C12 45°,1.03
3,O1-C2-N3-C4 0°; C2-N3-C4-C5 -1°; C7-C8-C9-O10 23°; C8-C9-O10-H28 -178°; C8-C9-C11-C12 112°,2.10
4,O1-C2-N3-C4 1°; C2-N3-C4-C5 -176°; C7-C8-C9-O10 -58°; C8-C9-O10-H28 -55°; C8-C9-C11-C12 46°,2.19
5,O1-C2-N3-C4 -2°; C2-N3-C4-C5 -152°; C7-C8-C9-O10 125°; C8-C9-O10-H28 -38°; C8-C9-C11-C12 65°,7.62

**O=C(Nc1cccc(/C=C/c2ccccc2)n1)c1cnc[nH]1**

conformer,shape,energy above the lowest (kJ/mol)
1,O1-C2-N3-C4 1°; C2-N3-C4-C5 -2°; C7-C8-C9-C10 -179°; C9-C10-C11-C12 -174°; O1-C2-C18-C19 180°,0.00
2,O1-C2-N3-C4 -1°; C2-N3-C4-C5 0°; C7-C8-C9-C10 5°; C9-C10-C11-C12 3°; O1-C2-C18-C19 179°,3.87